## Geometry and vibrations (calculated, isolated molecules, Å, at the energy minimum)

### CN[C@@H]1CC[C@H]2CCN[C@@H]2C1, C9H18N2

Vibrational wavenumbers, cm⁻¹: 74, 83, 108, 185, 202, 214, 276, 309, 333, 381, 438, 476, 484, 529, 618, 690, 790, 798, 806, 832, 872, 902, 937, 941, 968, 996, 1014, 1034, 1072, 1091, 1096, 1117, 1133, 1148, 1152, 1173, 1190, 1211, 1232, 1248, 1258, 1282, 1290, 1307, 1318, 1340, 1342, 1356, 1369, 1384, 1399, 1408, 1410, 1461, 1467, 1488, 1494, 1496, 1500, 1504, 1508, 1523, 1528, 2904, 2966, 2972, 2989, 3019, 3022, 3025, 3043, 3059, 3066, 3076, 3084, 3092, 3093, 3112, 3128, 3499, 3519
Zero-point energy: 707 kJ/mol
Entropy at 298.15 K (vibrations below 60 cm^-1 counted as 60): 420.2 J/(mol K)
Rotational constants (GHz): 2.288, 0.681, 0.552

29
CN[C@@H]1CC[C@H]2CCN[C@@H]2C1 C9H18N2
C 1.4013 2.0033 2.8166
N 0.1111 1.4349 2.4551
C -0.0034 1.0885 1.0434
C -1.4746 0.8303 0.7190
C -1.7000 0.3713 -0.7230
C -0.8385 -0.8487 -0.9806
C -0.7711 -1.4520 -2.3773
C 0.6174 -2.1512 -2.3948
N 1.3622 -1.7028 -1.1937
C 0.6283 -0.5317 -0.7203
C 0.8666 -0.1288 0.7160
H 1.7135 2.8252 2.1583
H 1.3553 2.3759 3.8377
H 2.1715 1.2354 2.7824
H -0.6134 2.1052 2.6780
H 0.3446 1.9212 0.4068
H -2.0481 1.7383 0.9220
H -1.8389 0.0614 1.4060
H -2.7578 0.1613 -0.8893
H -1.4174 1.1663 -1.4203
H -1.1237 -1.6332 -0.2674
H -0.8039 -0.6568 -3.1246
H -1.5876 -2.1403 -2.5899
H 0.5298 -3.2364 -2.3886
H 1.1744 -1.8738 -3.2888
H 1.2890 -2.4200 -0.4813
H 0.9057 0.3092 -1.3710
H 0.5867 -0.9459 1.3887
H 1.9212 0.0937 0.8807

### CN[C@@H]1CC[C@H]2CCN[C@H]2C1, C9H18N2

Vibrational wavenumbers, cm⁻¹: 43, 76, 104, 175, 212, 221, 284, 312, 327, 357, 431, 470, 505, 650, 668, 730, 775, 787, 803, 826, 838, 897, 917, 943, 962, 978, 1015, 1039, 1053, 1073, 1076, 1100, 1112, 1137, 1147, 1181, 1187, 1212, 1229, 1247, 1258, 1281, 1295, 1318, 1326, 1339, 1346, 1349, 1368, 1377, 1393, 1406, 1415, 1460, 1474, 1482, 1492, 1497, 1499, 1502, 1508, 1524, 1528, 2894, 2966, 3010, 3013, 3020, 3040, 3044, 3050, 3060, 3065, 3074, 3085, 3088, 3094, 3110, 3128, 3516, 3528
Zero-point energy: 708 kJ/mol
Entropy at 298.15 K (vibrations below 60 cm^-1 counted as 60): 421.5 J/(mol K)
Rotational constants (GHz): 2.298, 0.713, 0.613

29
CN[C@@H]1CC[C@H]2CCN[C@H]2C1 C9H18N2
C 2.7912 -2.0981 1.0514
N 2.1006 -1.8493 -0.2056
C 0.8797 -1.0658 -0.0601
C 0.0856 -1.1172 -1.3568
C -1.1968 -0.3049 -1.2405
C -0.9108 1.1639 -0.9362
C -2.1640 1.9030 -0.4627
C -2.1507 1.7263 1.0803
N -0.8634 1.1077 1.4458
C 0.0120 1.3039 0.2837
C 1.2204 0.3820 0.2808
H 3.5979 -2.8079 0.8818
H 2.1345 -2.4954 1.8370
H 3.2372 -1.1773 1.4214
H 1.8574 -2.7379 -0.6245
H 0.2488 -1.4852 0.7442
H -0.1428 -2.1565 -1.6076
H 0.7128 -0.7205 -2.1601
H -1.8200 -0.7267 -0.4447
H -1.7852 -0.3766 -2.1569
H -0.4680 1.6322 -1.8183
H -3.0707 1.5060 -0.9192
H -2.1029 2.9603 -0.7186
H -2.2376 2.6953 1.5708
H -2.9734 1.1080 1.4359
H -1.0052 0.1145 1.5741
H 0.3673 2.3386 0.3258
H 1.7139 0.4488 1.2511
H 1.9323 0.7286 -0.4724

### CN[C@@H]1CC[C@@H]2CCNCO[C@H]2CC1, C11H22N2O

Vibrational wavenumbers, cm⁻¹: 52, 79, 103, 124, 193, 201, 225, 240, 254, 281, 313, 325, 341, 364, 394, 422, 453, 484, 533, 556, 572, 651, 727, 739, 774, 825, 848, 876, 898, 920, 941, 972, 991, 1009, 1016, 1043, 1056, 1079, 1086, 1096, 1105, 1130, 1135, 1156, 1172, 1176, 1187, 1196, 1211, 1227, 1253, 1275, 1281, 1296, 1312, 1334, 1342, 1348, 1351, 1369, 1379, 1382, 1389, 1396, 1398, 1405, 1409, 1426, 1457, 1477, 1487, 1489, 1493, 1498, 1500, 1505, 1507, 1514, 1518, 1530, 2958, 2988, 2990, 3001, 3006, 3016, 3017, 3018, 3038, 3039, 3044, 3053, 3063, 3070, 3078, 3087, 3091, 3092, 3095, 3116, 3500, 3550
Zero-point energy: 873 kJ/mol
Entropy at 298.15 K (vibrations below 60 cm^-1 counted as 60): 474.5 J/(mol K)
Rotational constants (GHz): 1.504, 0.370, 0.330

36
CN[C@@H]1CC[C@@H]2CCNCO[C@H]2CC1 C11H22N2O
C 0.6873 -4.3119 0.7102
N 0.1691 -3.4181 -0.3141
C -0.6581 -2.3274 0.2028
C -1.1948 -1.5153 -0.9754
C -0.2582 -0.4210 -1.4926
C -0.4604 0.9514 -0.8422
C 0.2777 2.0028 -1.6749
C 0.2844 3.4381 -1.1517
N 1.0397 3.6113 0.0838
C 0.3029 3.3099 1.2761
O -0.6129 2.2296 1.1719
C -0.0790 1.0217 0.6400
C -0.5974 -0.1068 1.5228
C 0.0579 -1.4601 1.2469
H 1.2407 -5.1189 0.2339
H -0.1529 -4.7554 1.2455
H 1.3428 -3.8363 1.4484
H 0.9416 -3.0239 -0.8387
H -1.5129 -2.8070 0.6902
H -1.4148 -2.2282 -1.7698
H -2.1444 -1.0530 -0.6991
H -0.4251 -0.2954 -2.5642
H 0.7903 -0.7238 -1.3931
H -1.5320 1.1793 -0.8738
H -0.1489 2.0012 -2.6819
H 1.3218 1.6857 -1.7899
H 0.7191 4.0832 -1.9166
H -0.7339 3.7870 -0.9749
H 1.8962 3.0786 0.0428
H -0.3297 4.1533 1.5481
H 1.0235 3.1282 2.0793
H 1.0174 1.0292 0.7293
H -1.6848 -0.1689 1.4357
H -0.3909 0.2000 2.5485
H 1.0906 -1.2978 0.9178
H 0.1283 -2.0214 2.1789

### CN[C@@H]1CC[C@H]2CCNCO[C@@H]2CC1, C11H22N2O

Vibrational wavenumbers, cm⁻¹: 54, 80, 88, 133, 150, 220, 224, 244, 284, 296, 313, 334, 355, 362, 380, 441, 452, 482, 510, 580, 642, 653, 729, 785, 803, 812, 836, 871, 894, 904, 930, 969, 973, 996, 1009, 1036, 1044, 1058, 1090, 1102, 1121, 1122, 1136, 1142, 1166, 1170, 1190, 1198, 1216, 1221, 1265, 1276, 1281, 1288, 1320, 1324, 1343, 1356, 1367, 1373, 1382, 1391, 1394, 1404, 1406, 1410, 1417, 1428, 1461, 1480, 1484, 1488, 1491, 1496, 1505, 1508, 1512, 1515, 1518, 1529, 2917, 2966, 2970, 2990, 3016, 3018, 3023, 3024, 3036, 3041, 3048, 3053, 3060, 3076, 3086, 3087, 3093, 3094, 3098, 3125, 3513, 3552
Zero-point energy: 874 kJ/mol
Entropy at 298.15 K (vibrations below 60 cm^-1 counted as 60): 473.7 J/(mol K)
Rotational constants (GHz): 1.507, 0.401, 0.349

36
CN[C@@H]1CC[C@H]2CCNCO[C@@H]2CC1 C11H22N2O
C -0.2664 4.3024 -0.0884
N -0.8556 2.9735 -0.0257
C -0.2518 2.0164 -0.9523
C -1.2085 0.8379 -1.1494
C -1.6341 0.1435 0.1500
C -0.7326 -1.0031 0.6254
C -1.1361 -2.3211 -0.0343
C -0.3068 -3.5470 0.3502
N 1.0770 -3.5046 -0.1082
C 1.9812 -2.7807 0.7375
O 1.4601 -1.6059 1.3456
C 0.7659 -0.7278 0.4638
C 1.1874 0.7065 0.7654
C 1.1373 1.6066 -0.4677
H 0.7181 4.3031 0.3754
H -0.1571 4.6802 -1.1140
H -0.8901 4.9961 0.4715
H -1.8414 3.0478 -0.2427
H -0.1138 2.4877 -1.9393
H -2.0990 1.2243 -1.6530
H -0.7580 0.1246 -1.8449
H -2.6416 -0.2588 0.0245
H -1.7010 0.9019 0.9293
H -0.8784 -1.1132 1.7046
H -1.0907 -2.2074 -1.1248
H -2.1835 -2.5237 0.2066
H -0.2961 -3.6694 1.4347
H -0.7812 -4.4353 -0.0699
H 1.1183 -3.1657 -1.0582
H 2.2750 -3.3972 1.5857
H 2.8687 -2.5431 0.1432
H 1.0706 -0.9477 -0.5686
H 0.5862 1.1278 1.5732
H 2.2169 0.6611 1.1214
H 1.7147 2.5118 -0.2743
H 1.6466 1.0986 -1.2924

### CN[C@@H]1CC[C@H]2CCNCO[C@H]2CC1, C11H22N2O

Vibrational wavenumbers, cm⁻¹: 39, 82, 97, 127, 178, 196, 225, 233, 263, 280, 288, 319, 359, 367, 395, 414, 466, 496, 546, 549, 652, 671, 733, 761, 785, 813, 845, 871, 902, 917, 936, 952, 987, 1002, 1015, 1046, 1064, 1080, 1084, 1102, 1109, 1120, 1129, 1145, 1172, 1179, 1185, 1196, 1214, 1238, 1252, 1273, 1283, 1292, 1325, 1333, 1342, 1349, 1354, 1359, 1379, 1385, 1395, 1397, 1404, 1411, 1422, 1431, 1461, 1482, 1491, 1492, 1497, 1499, 1502, 1507, 1511, 1516, 1519, 1528, 2909, 2969, 2980, 2999, 3007, 3020, 3028, 3033, 3040, 3042, 3047, 3052, 3056, 3078, 3083, 3087, 3090, 3091, 3092, 3126, 3522, 3549
Zero-point energy: 874 kJ/mol
Entropy at 298.15 K (vibrations below 60 cm^-1 counted as 60): 474.2 J/(mol K)
Rotational constants (GHz): 1.659, 0.367, 0.327

36
CN[C@@H]1CC[C@H]2CCNCO[C@H]2CC1 C11H22N2O
C -4.4314 -0.1894 1.1028
N -3.4657 0.6980 0.4729
C -2.0741 0.2919 0.6585
C -1.2022 1.5317 0.4983
C 0.3064 1.2998 0.5155
C 0.8010 0.5491 -0.7291
C 2.0985 1.1290 -1.3018
C 3.3983 0.7504 -0.5957
N 3.7545 -0.6497 -0.7992
C 3.1477 -1.5641 0.1234
O 1.8346 -1.2380 0.5508
C 0.8779 -0.9577 -0.4684
C -0.4362 -1.5698 0.0353
C -1.7383 -0.8470 -0.3073
H -5.4243 0.2481 1.0240
H -4.4563 -1.1475 0.5876
H -4.2166 -0.3826 2.1621
H -3.5838 1.6274 0.8542
H -1.9202 -0.0998 1.6791
H -1.4768 2.0152 -0.4447
H -1.4668 2.2295 1.2986
H 0.6058 0.7653 1.4197
H 0.7939 2.2758 0.5610
H 0.0507 0.6905 -1.5127
H 2.0034 2.2178 -1.3285
H 2.1996 0.8094 -2.3452
H 3.3339 0.9355 0.4776
H 4.2040 1.3748 -0.9844
H 3.5501 -0.9164 -1.7514
H 3.7132 -1.5874 1.0539
H 3.1662 -2.5589 -0.3313
H 1.1813 -1.4571 -1.3976
H -0.3504 -1.6297 1.1219
H -0.4815 -2.6008 -0.3174
H -1.7481 -0.4686 -1.3315
H -2.5483 -1.5749 -0.2506

### CN[C@@H]1CC[C@H]2CCOC[C@H]2C1, C10H19NO

Vibrational wavenumbers, cm⁻¹: 69, 101, 147, 180, 207, 228, 266, 311, 317, 336, 379, 409, 466, 477, 485, 558, 613, 652, 776, 798, 827, 844, 884, 896, 933, 974, 980, 1008, 1020, 1037, 1044, 1075, 1084, 1108, 1120, 1136, 1148, 1174, 1184, 1203, 1211, 1236, 1256, 1272, 1284, 1306, 1326, 1334, 1341, 1346, 1360, 1375, 1386, 1392, 1405, 1409, 1419, 1432, 1461, 1481, 1486, 1492, 1496, 1503, 1508, 1509, 1517, 1528, 2912, 2965, 2989, 2992, 3008, 3009, 3027, 3029, 3031, 3034, 3059, 3071, 3078, 3081, 3088, 3090, 3107, 3127, 3517
Zero-point energy: 752 kJ/mol
Entropy at 298.15 K (vibrations below 60 cm^-1 counted as 60): 428.7 J/(mol K)
Rotational constants (GHz): 2.026, 0.552, 0.499

31
CN[C@@H]1CC[C@H]2CCOC[C@H]2C1 C10H19NO
C 2.5092 0.8643 -2.8360
N 2.5303 0.3411 -1.4784
C 1.2049 0.1440 -0.9044
C 0.5619 1.4781 -0.5476
C -0.7949 1.2694 0.1154
C -0.6752 0.4223 1.3819
C -2.0282 0.1541 2.0427
C -2.8296 -0.8872 1.2798
O -2.0994 -2.0928 1.1330
C -0.9131 -1.8770 0.3904
C 0.0279 -0.9137 1.1044
C 1.3396 -0.7121 0.3489
H 1.8492 0.3005 -3.5091
H 2.1781 1.9009 -2.8321
H 3.5178 0.8447 -3.2436
H 3.0135 -0.5480 -1.4790
H 0.5437 -0.3683 -1.6245
H 1.2380 2.0061 0.1313
H 0.4497 2.0973 -1.4386
H -1.4745 0.7970 -0.5987
H -1.2397 2.2332 0.3717
H -0.0513 0.9855 2.0840
H -2.6057 1.0789 2.1187
H -1.8682 -0.2192 3.0563
H -3.1161 -0.5121 0.2893
H -3.7394 -1.1469 1.8168
H -1.1719 -1.5109 -0.6109
H -0.4395 -2.8520 0.2790
H 0.2552 -1.3770 2.0689
H 2.0598 -0.2153 1.0048
H 1.7680 -1.6850 0.0856